Calculated positions (Å), relaxed molecules. Atoms in the order of the SMILES, hydrogens last

atom,x (Å),y (Å),z (Å)
C1,1.431,2.933,-0.884
C2,0.185,2.507,-1.072
C3,-0.160,1.435,-2.057
C4,-1.286,1.824,-2.981
F5,-2.389,2.239,-2.256
O6,-0.601,0.252,-1.359
C7,0.384,-0.572,-0.937
O8,1.549,-0.398,-1.194
C9,-0.166,-1.697,-0.107
C10,-0.009,-1.455,1.411
C11,-0.616,-0.110,1.803
C12,1.466,-1.490,1.805
C13,-0.753,-2.578,2.128
H14,1.655,3.713,-0.170
H15,2.257,2.503,-1.434
H16,-0.640,2.918,-0.504
H17,0.715,1.181,-2.657
H18,-0.971,2.652,-3.616
H19,-1.588,0.974,-3.591
H20,0.373,-2.603,-0.379
H21,-1.223,-1.824,-0.343
H22,-0.590,0.007,2.887
H23,-1.653,-0.032,1.475
H24,-0.061,0.720,1.365
H25,1.568,-1.324,2.877
H26,2.037,-0.728,1.279
H27,1.906,-2.460,1.569
H28,-1.818,-2.551,1.896
H29,-0.365,-3.554,1.832
H30,-0.637,-2.482,3.208

SMILES: C=C[C@H](CF)OC(=O)CC(C)(C)C

atom,x (Å),y (Å),z (Å)
O1,-0.279,2.491,2.664
N2,0.892,2.646,2.351
O3,1.632,3.504,2.803
C4,1.475,1.680,1.363
C5,1.699,0.320,2.063
C6,1.090,-0.712,1.113
C7,-0.099,0.030,0.498
C8,-0.730,-0.637,-0.692
C9,0.013,-0.931,-1.838
C10,-0.569,-1.547,-2.939
C11,-1.913,-1.868,-2.881
F12,-2.484,-2.462,-3.942
C13,-2.686,-1.596,-1.770
C14,-2.082,-0.979,-0.678
C15,0.503,1.411,0.210
H16,2.399,2.151,1.046
H17,1.153,0.317,3.006
H18,2.750,0.149,2.282
H19,0.801,-1.629,1.621
H20,1.802,-0.976,0.328
H21,-0.860,0.152,1.273
H22,1.065,-0.680,-1.880
H23,-0.001,-1.777,-3.827
H24,-3.733,-1.862,-1.764
H25,-2.674,-0.757,0.200
H26,-0.245,2.193,0.106
H27,1.079,1.369,-0.717

SMILES: O=[N+]([O-])[C@H]1CC[C@H](c2ccc(F)cc2)C1